Binding of pairs of molecules (computed, isolated molecules, best geometry found, against the relaxed molecules far apart, machine-learned potential, ±0.4 kJ/mol)

| pair | energy gained on contact (kJ/mol) |
| --- | --- |
| CBCC(=O)O with methane, C | 9 |
| Clc1ccon1 with chloromethane, CCl | 15 |
| OCCC(F)F with acetylene, C#C | 16 |
| OC[C@@H](O)CCl with bromomethane, CBr | 17 |
| C1COC1 with fluorobenzene, Fc1ccccc1 | 19 |
| formamide, NC=O with acrolein, C=CC=O | 37 |
| hydrogen fluoride, F with acetaldehyde, CC=O | 40 |
| acetic acid, CC(=O)O with ethylene oxide, C1CO1 | 44 |